## Calculated geometry of O=C1[C@H](c2ccco2)CC[C@@H]1c1ccncc1, C14H13NO2 (isolated molecules, Å, at the energy minimum)

30
C14H13NO2
H -2.499 -0.389 -0.295
C 1.421 -1.776 -0.106
C -1.923 2.836 2.105
H -1.424 0.019 -2.427
H -2.409 3.063 3.045
C 3.486 -1.047 0.334
C -0.688 2.330 -0.249
O 2.252 -2.273 -1.066
C -0.810 -1.175 0.657
H 0.159 0.175 -1.662
C -0.662 3.576 0.371
C -2.012 1.560 1.568
N -1.261 3.845 1.530
H -0.186 -3.168 0.099
H 0.118 -2.157 -2.415
C -0.567 -1.846 -1.632
H -0.178 2.199 -1.191
C -1.376 1.284 0.357
H -0.131 4.397 -0.093
C -0.804 -0.333 -1.605
H 1.719 -0.511 1.634
C 2.122 -1.016 0.774
H -1.512 -2.374 -1.772
H 4.331 -0.559 0.785
H 4.281 -2.135 -1.447
C 3.504 -1.820 -0.777
O -0.928 -1.261 1.851
C -0.023 -2.140 -0.228
H -2.556 0.789 2.092
C -1.444 -0.095 -0.238

Rotational constants (GHz): 0.878, 0.311, 0.285